# Computed conformers of c1cc(O[C@@]23CCC[C@H]2NCC3)c[nH]1 (gas phase, atoms numbered as in the SMILES, hydrogens last, ±0.004 eV)

| conformer | shape | ΔE (eV) |
| --- | --- | --- |
| 1 | C2-C3-O4-C5 179°; C3-O4-C5-C6 73° | 0.000 |
| 2 | C2-C3-O4-C5 3°; C3-O4-C5-C6 71° | 0.022 |
| 3 | C2-C3-O4-C5 179°; C3-O4-C5-C6 73° | 0.134 |